## Conformers (computed, gas phase, atoms numbered as in the SMILES, hydrogens last, ±0.004 eV)

### C[C@H](CN)[C@H]1N[C@H]2NCSC[C@H]2[C@](NN)([C@H](C)c2cccnc2)N1

conformer: shape | ΔE (eV)
1: C1-C2-C3-N4 167°; C2-C3-N4-H31 -68°; C1-C2-C5-N6 -170°; C12-C13-N14-N15 129°; C13-N14-N15-H43 34°; hydrogen bond N6-H···N4 2.08 Å | 0.000
2: C1-C2-C3-N4 -169°; C2-C3-N4-H31 -178°; C1-C2-C5-N6 -51°; C12-C13-N14-N15 -75°; C13-N14-N15-H43 141° | 0.026
3: C1-C2-C3-N4 61°; C2-C3-N4-H31 -75°; C1-C2-C5-N6 -169°; C12-C13-N14-N15 55°; C13-N14-N15-H43 59° | 0.027
4: C1-C2-C3-N4 166°; C2-C3-N4-H31 -67°; C1-C2-C5-N6 -172°; C12-C13-N14-N15 -71°; C13-N14-N15-H43 -149°; hydrogen bond N6-H···N4 2.06 Å | 0.113
5: C1-C2-C3-N4 65°; C2-C3-N4-H31 56°; C1-C2-C5-N6 -168°; C12-C13-N14-N15 69°; C13-N14-N15-H43 19°; hydrogen bond N15-H···N6 2.26 Å | 0.149

### C[C@H](CN)[C@@H]1N[C@H]2NCSC[C@@H]2[C@@](NN)([C@H](C)c2cccnc2)N1

1: C1-C2-C3-N4 -59°; C2-C3-N4-H31 105°; C1-C2-C5-N6 -46°; C12-C13-N14-N15 -65°; C13-N14-N15-H43 100° | 0.000
2: C1-C2-C3-N4 162°; C2-C3-N4-H31 78°; C1-C2-C5-N6 -59°; C12-C13-N14-N15 63°; C13-N14-N15-H43 -99° | 0.030
3: C1-C2-C3-N4 -179°; C2-C3-N4-H31 69°; C1-C2-C5-N6 68°; C12-C13-N14-N15 80°; C13-N14-N15-H43 96° | 0.064
4: C1-C2-C3-N4 67°; C2-C3-N4-H31 172°; C1-C2-C5-N6 -175°; C12-C13-N14-N15 64°; C13-N14-N15-H43 -99° | 0.079
5: C1-C2-C3-N4 66°; C2-C3-N4-H31 72°; C1-C2-C5-N6 69°; C12-C13-N14-N15 -67°; C13-N14-N15-H43 141° | 0.111

### C[C@@H](CN)[C@H]1N[C@H]2NCSC[C@H]2[C@@](NN)([C@H](C)c2cccnc2)N1

1: C1-C2-C3-N4 59°; C2-C3-N4-H31 -70°; C1-C2-C5-N6 176°; C12-C13-N14-N15 -179°; C13-N14-N15-H43 33°; C2 on C5 equatorial; N8 on C7 equatorial; C11 on C12 axial; N14 on C13 axial; C16 on C13 equatorial; N6 on C7 axial; C13 on C12 equatorial; hydrogen bond N15-H···N24 2.22 Å; hydrogen bond N24-H···N4 2.11 Å | 0.000
2: C1-C2-C3-N4 74°; C2-C3-N4-H31 -159°; C1-C2-C5-N6 69°; C12-C13-N14-N15 30°; C13-N14-N15-H43 -98°; C2 on C5 equatorial; N8 on C7 equatorial; C11 on C12 axial; N14 on C13 axial; C16 on C13 equatorial; N6 on C7 axial; C13 on C12 equatorial | 0.103
3: C1-C2-C3-N4 178°; C2-C3-N4-H31 -78°; C1-C2-C5-N6 -66°; C12-C13-N14-N15 -175°; C13-N14-N15-H43 -100°; C2 on C5 equatorial; N8 on C7 equatorial; C11 on C12 axial; N14 on C13 axial; C16 on C13 equatorial; N6 on C7 axial; C13 on C12 equatorial | 0.176
4: C1-C2-C3-N4 -67°; C2-C3-N4-H31 172°; C1-C2-C5-N6 168°; C12-C13-N14-N15 37°; C13-N14-N15-H43 152° | 0.200
5: C1-C2-C3-N4 -66°; C2-C3-N4-H31 171°; C1-C2-C5-N6 -60°; C12-C13-N14-N15 -161°; C13-N14-N15-H43 147° | 0.237